Bond dissociation enthalpies (computed, gas phase, 298.15 K, ±2 kJ/mol)

O=C(O)c1csc(CO)n1:

bond: radicals formed | bond dissociation enthalpy (kJ/mol)
- C-O: O=[C]c1csc(CO)n1 + [OH] | 461.0
- C-C: O=[C]O + OCc1n[c]cs1 | 450.3
- C-C: O=C(O)c1cs[c]n1 + [CH2]O | 423.4
- C-O: [CH2]c1nc(C(=O)O)cs1 + [OH] | 335.5
- O-H: [O]C(=O)c1csc(CO)n1 + [H] | 464.1
- C-H: O=C(O)c1[c]sc(CO)n1 + [H] | 505.1
- C-H: O=C(O)c1csc([CH]O)n1 + [H] | 334.7
- O-H: [O]Cc1nc(C(=O)O)cs1 + [H] | 441.8

NCNC(=O)CO[N+](=O)[O-]:

- C-N: [NH2] + [CH2]NC(=O)CO[N+](=O)[O-] | 349.3
- C-N: [CH2]N + [NH]C(=O)CO[N+](=O)[O-] | 395.2
- C-N: [NH]CN + O=[C]CO[N+](=O)[O-] | 416.0
- C-C: NCN[C]=O + [CH2]O[N+](=O)[O-] | 361.1
- C-O: [CH2]C(=O)NCN + [O][N+](=O)[O-] | 324.7
- N-H: [NH]CNC(=O)CO[N+](=O)[O-] + [H] | 427.5
- C-H: N[CH]NC(=O)CO[N+](=O)[O-] + [H] | 391.9
- N-H: NC[N]C(=O)CO[N+](=O)[O-] + [H] | 456.9
- C-H: NCNC(=O)[CH]O[N+](=O)[O-] + [H] | 394.1
- N-O: NCNC(=O)C[O] + O=[N+][O-] | 162.3

O=C(O)C1CCNC1:

- C-O: O=[C]C1CCNC1 + [OH] | 458.2
- C-C: O=[C]O + [CH]1CCNC1 | 380.8
- O-H: [O]C(=O)C1CCNC1 + [H] | 457.5
- C-H: O=C(O)[C]1CCNC1 + [H] | 378.2
- C-H: O=C(O)C1[CH]CNC1 + [H] | 409.0
- C-H: O=C(O)C1C[CH]NC1 + [H] | 384.7
- N-H: O=C(O)C1CC[N]C1 + [H] | 387.8
- C-H: O=C(O)C1[CH]NCC1 + [H] | 379.0

COC(=O)CN=CCN:

- C-O: [CH3] + NCC=NCC([O])=O | 368.1
- C-O: C[O] + NCC=NC[C]=O | 417.7
- C-C: CO[C]=O + [CH2]N=CCN | 336.3
- C-N: [CH2]C(=O)OC + [N]=CCN | 290.9
- C-C: [CH]=NCC(=O)OC + [CH2]N | 353.0
- C-N: [CH2]C=NCC(=O)OC + [NH2] | 316.0
- C-H: [CH2]OC(=O)CN=CCN + [H] | 416.6
- C-H: COC(=O)[CH]N=CCN + [H] | 358.7
- C-H: COC(=O)CN=[C]CN + [H] | 406.3
- C-H: COC(=O)CN=C[CH]N + [H] | 316.3
- N-H: COC(=O)CN=CC[NH] + [H] | 420.2

Nc1ccc(CC(=O)CCO)cc1:

- C-N: [NH2] + O=C(CCO)Cc1cc[c]cc1 | 437.4
- C-C: Nc1cc[c]cc1 + [CH2]C(=O)CCO | 410.9
- C-C: [CH2]c1ccc(N)cc1 + O=[C]CCO | 302.7
- C-C: Nc1ccc(C[C]=O)cc1 + [CH2]CO | 364.1
- C-C: [CH2]C(=O)Cc1ccc(N)cc1 + [CH2]O | 350.0
- C-O: [CH2]CC(=O)Cc1ccc(N)cc1 + [OH] | 403.6
- N-H: [NH]c1ccc(CC(=O)CCO)cc1 + [H] | 380.4
- C-H: Nc1[c]cc(CC(=O)CCO)cc1 + [H] | 474.0
- C-H: Nc1c[c]c(CC(=O)CCO)cc1 + [H] | 470.8
- C-H: Nc1ccc([CH]C(=O)CCO)cc1 + [H] | 339.3
- C-H: Nc1ccc(CC(=O)[CH]CO)cc1 + [H] | 392.8
- C-H: Nc1ccc(CC(=O)C[CH]O)cc1 + [H] | 396.3
- O-H: Nc1ccc(CC(=O)CC[O])cc1 + [H] | 450.1

CC(C)CC(N=O)S(C)(=O)=O:

- C-C: [CH3] + C[CH]CC(N=O)S(C)(=O)=O | 369.4
- C-C: C[CH]C + [CH2]C(N=O)S(C)(=O)=O | 364.4
- C-C: [CH2]C(C)C + CS(=O)(=O)[CH]N=O | 261.6
- C-N: CC(C)C[CH]S(C)(=O)=O + [N]=O | 146.8
- C-S: CC(C)C[CH]N=O + C[S](=O)=O | 154.5
- C-S: CC(C)CC(N=O)[S](=O)=O + [CH3] | 297.1
- C-H: [CH2]C(C)CC(N=O)S(C)(=O)=O + [H] | 425.5
- C-H: C[C](C)CC(N=O)S(C)(=O)=O + [H] | 400.8
- C-H: CC(C)[CH]C(N=O)S(C)(=O)=O + [H] | 406.4
- C-H: CC(C)C[C](N=O)S(C)(=O)=O + [H] | 288.0
- C-H: [CH2]S(=O)(=O)C(CC(C)C)N=O + [H] | 439.6